# Calculated bonds broken and formed (isolated molecules, 298.15 K, bond dissociation enthalpies in kJ/mol, machine-learned potential, ±2 kJ/mol)

CS(=O)CCC(F)F + BrBr -> CS(=O)CBr + FC(F)CBr: ΔH -1.6 kJ/mol
  broken: C-C in CS(=O)CCC(F)F 384.4, Br-Br in BrBr 192.5
  formed: C-Br in CS(=O)CBr 285.2, C-Br in FC(F)CBr 293.3